# Conformers, calculated (gas phase, atoms numbered as in the SMILES, hydrogens last, ±0.1 kcal/mol)

## CS[C@H]1CC[C@@H]2OCC[C@]2(C(=O)O)O1

| conformer | shape | energy above the lowest (kcal/mol) |
| --- | --- | --- |
| 1 | C1-S2-C3-C4 172°; C9-C10-C11-O12 -72°; C10-C11-O13-H28 -177°; S2 on C3 axial; O7 on C6 axial; C9 on C10 equatorial; C11 on C10 axial | 0.00 |
| 2 | C1-S2-C3-C4 168°; C9-C10-C11-O12 50°; C10-C11-O13-H28 2°; hydrogen bond O13-H···O14 1.86 Å | 0.64 |
| 3 | C1-S2-C3-C4 162°; C9-C10-C11-O12 88°; C10-C11-O13-H28 -10°; S2 on C3 axial; O7 on C6 axial; C9 on C10 axial; C11 on C10 axial; hydrogen bond O13-H···O14 2.01 Å | 1.49 |
| 4 | C1-S2-C3-C4 -65°; C9-C10-C11-O12 51°; C10-C11-O13-H28 2°; hydrogen bond O13-H···O14 1.86 Å | 2.52 |

## CS[C@H]1CC[C@@H]2OCC[C@@]2(C(=O)O)O1

| conformer | shape | energy above the lowest (kcal/mol) |
| --- | --- | --- |
| 1 | C1-S2-C3-C4 -63°; C9-C10-C11-O12 108°; C10-C11-O13-H28 -8°; S2 on C3 equatorial; O7 on C6 equatorial; C9 on C10 equatorial; C11 on C10 axial; hydrogen bond O13-H···O7 1.78 Å | 0.00 |
| 2 | C1-S2-C3-C4 172°; C9-C10-C11-O12 -91°; C10-C11-O13-H28 -177°; S2 on C3 equatorial; O7 on C6 equatorial; C9 on C10 equatorial; C11 on C10 axial | 0.80 |
| 3 | C1-S2-C3-C4 171°; C9-C10-C11-O12 -8°; C10-C11-O13-H28 -180°; S2 on C3 equatorial; O7 on C6 equatorial; C9 on C10 equatorial; C11 on C10 axial | 1.58 |
| 4 | C1-S2-C3-C4 81°; C9-C10-C11-O12 107°; C10-C11-O13-H28 -7°; S2 on C3 equatorial; O7 on C6 equatorial; C9 on C10 equatorial; C11 on C10 axial; hydrogen bond O13-H···O7 1.77 Å | 1.64 |
| 5 | C1-S2-C3-C4 -62°; C9-C10-C11-O12 -83°; C10-C11-O13-H28 7°; S2 on C3 equatorial; O7 on C6 equatorial; C9 on C10 equatorial; C11 on C10 axial; hydrogen bond O13-H···O14 2.03 Å | 1.71 |